Bond lengths and angles, calculated (gas phase, atoms numbered as in the SMILES, hydrogens last)

CSCO/C=C\C(F)F:

| bond | length (Å) |
| --- | --- |
| C1-S2 | 1.801 |
| S2-C3 | 1.795 |
| C3-O4 | 1.419 |
| O4-C5 | 1.358 |
| C5=C6 | 1.332 |
| C6-C7 | 1.481 |
| C7-F8 | 1.364 |
| C7-F9 | 1.365 |

| angle | value (degrees) |
| --- | --- |
| C1-S2-C3 | 98.4 |
| S2-C3-O4 | 114.2 |
| C3-O4-C5 | 114.9 |
| O4-C5-C6 | 122.0 |
| C5-C6-C7 | 122.9 |
| C6-C7-F8 | 110.5 |
| C6-C7-F9 | 110.2 |
| F8-C7-F9 | 106.0 |

CSCO/C=C/C1CC1:

| bond | length (Å) |
| --- | --- |
| C1-S2 | 1.801 |
| S2-C3 | 1.801 |
| C3-O4 | 1.410 |
| O4-C5 | 1.367 |
| C5=C6 | 1.331 |
| C6-C7 | 1.480 |
| C7-C8 | 1.502 |
| C8-C9 | 1.504 |
| C9-C7 | 1.507 |

| angle | value (degrees) |
| --- | --- |
| C1-S2-C3 | 98.2 |
| S2-C3-O4 | 114.2 |
| C3-O4-C5 | 114.5 |
| O4-C5-C6 | 121.5 |
| C5-C6-C7 | 123.2 |
| C6-C7-C8 | 121.1 |
| C6-C7-C9 | 119.6 |
| C8-C7-C9 | 60.0 |
| C7-C8-C9 | 60.2 |
| C8-C9-C7 | 59.8 |

CSCO/C=C\C1CC1:

| bond | length (Å) |
| --- | --- |
| C1-S2 | 1.801 |
| S2-C3 | 1.801 |
| C3-O4 | 1.409 |
| O4-C5 | 1.370 |
| C5=C6 | 1.332 |
| C6-C7 | 1.471 |
| C7-C8 | 1.508 |
| C8-C9 | 1.499 |
| C9-C7 | 1.510 |

| angle | value (degrees) |
| --- | --- |
| C1-S2-C3 | 98.0 |
| S2-C3-O4 | 114.3 |
| C3-O4-C5 | 114.5 |
| O4-C5-C6 | 121.4 |
| C5-C6-C7 | 124.9 |
| C6-C7-C8 | 119.0 |
| C6-C7-C9 | 118.8 |
| C8-C7-C9 | 59.5 |
| C7-C8-C9 | 60.3 |
| C8-C9-C7 | 60.2 |

CSCO/C=C\CCl:

| bond | length (Å) |
| --- | --- |
| C1-S2 | 1.802 |
| S2-C3 | 1.796 |
| C3-O4 | 1.416 |
| O4-C5 | 1.361 |
| C5=C6 | 1.333 |
| C6-C7 | 1.483 |
| C7-Cl8 | 1.807 |

| angle | value (degrees) |
| --- | --- |
| C1-S2-C3 | 98.5 |
| S2-C3-O4 | 114.1 |
| C3-O4-C5 | 114.7 |
| O4-C5-C6 | 121.4 |
| C5-C6-C7 | 122.6 |
| C6-C7-Cl8 | 110.8 |